Deprotonation enthalpies, computed (isolated molecules, 298.15 K, machine-learned potential, ±0.03 eV)

**COC1(P(C)C)Cc2ncnnc2CC1(NO)N(C)CC(O)CO**

ion formed: atom, deprotonation enthalpy (eV)
COC1(P(C)C)Cc2ncnnc2CC1(N[O-])N(C)CC(O)CO: O, 15.108
COC1(P(C)C)Cc2ncnnc2CC1(NO)N(C)CC([O-])CO: O, 15.160
COC1(P(C)C)Cc2ncnnc2CC1([N-]O)N(C)CC(O)CO: N, 15.449
COC1(P(C)C)Cc2ncnnc2CC1(NO)N(C)CC(O)C[O-]: O, 15.775

**CCc1ccc2ccc(S(C)(=O)=O)nc2c1**

[CH2-]S(=O)(=O)c1ccc2ccc(CC)cc2n1: C, 15.713